## Acidities (computed, gas phase, 298.15 K, ±0.5 kcal/mol)

### N=C=NCS

ion formed	atom	deprotonation enthalpy (kcal/mol)
N=C=NC[S-]	S	343.7

### N=C=NCc1ccc(N)cc1

ion formed	atom	deprotonation enthalpy (kcal/mol)
N=C=NCc1ccc([NH-])cc1	N	361.0